**Proton affinities, computed (isolated molecules, 298.15 K, machine-learned potential, ±2 kJ/mol)**

C=C(C=CB(O)O)NC(C)=O:

ion formed: atom | proton affinity (kJ/mol)
C=C(C=CB(O)O)NC(C)=[OH+]: O | 889.5

C=C(C=CBr)S(C)(=O)=O:

C=C(C=CBr)S(C)(=O)=[OH+]: O | 809.2